**Calculated bond lengths and angles (gas phase, atoms numbered as in the SMILES, hydrogens last)**

CSc1ccc(-c2ccc(Cl)cc2)cc1:

bond: length (Å)
C1-S2: 1.795
S2-C3: 1.756
C3:C4: 1.399
C4:C5: 1.383
C5:C6: 1.399
C6-C7: 1.477
C7:C8: 1.397
C8:C9: 1.388
C9:C10: 1.388
C10-Cl11: 1.731
C10:C12: 1.388
C12:C13: 1.388
C6:C14: 1.394
C14:C15: 1.391
C15:C3: 1.393
C13:C7: 1.397

angle: value (degrees)
C1-S2-C3: 102.8
S2-C3-C4: 116.5
S2-C3-C15: 124.7
C4-C3-C15: 118.8
C3-C4-C5: 120.5
C4-C5-C6: 121.2
C5-C6-C7: 120.8
C5-C6-C14: 117.9
C7-C6-C14: 121.3
C6-C7-C8: 120.9
C6-C7-C13: 120.8
C8-C7-C13: 118.2
C7-C8-C9: 121.2
C8-C9-C10: 119.2

NS(=O)(=O)C1(CNc2cnc(OC(F)(F)F)nc2F)CCCCC1:

bond: length (Å)
N1-S2: 1.647
S2=O3: 1.428
S2=O4: 1.436
S2-C5: 1.803
C5-C6: 1.533
C6-N7: 1.447
N7-C8: 1.379
C8:C9: 1.391
C9:N10: 1.342
N10:C11: 1.309
C11-O12: 1.371
O12-C13: 1.360
C13-F14: 1.325
C13-F15: 1.322
C13-F16: 1.325
C11:N17: 1.329
N17:C18: 1.300
C18-F19: 1.326
C5-C20: 1.537
C20-C21: 1.526
C21-C22: 1.524
C22-C23: 1.524
C23-C24: 1.529
C24-C5: 1.537
C18:C8: 1.401

angle: value (degrees)
N1-S2-O3: 108.1
N1-S2-O4: 106.7
N1-S2-C5: 104.0
O3-S2-O4: 120.8
O3-S2-C5: 108.3
O4-S2-C5: 107.8
S2-C5-C6: 109.5
S2-C5-C20: 106.0
S2-C5-C24: 108.2
C6-C5-C20: 112.9
C6-C5-C24: 109.8
C20-C5-C24: 110.4
C5-C6-N7: 113.2
C6-N7-C8: 118.5

CC[C@@H](O)/C=C\C(=O)C(F)(F)F:

bond: length (Å)
C1-C2: 1.520
C2-C3: 1.516
C3-O4: 1.418
C3-C5: 1.511
C5=C6: 1.342
C6-C7: 1.466
C7=O8: 1.211
C7-C9: 1.544
C9-F10: 1.318
C9-F11: 1.337
C9-F12: 1.336

angle: value (degrees)
C1-C2-C3: 112.6
C2-C3-O4: 107.8
C2-C3-C5: 110.8
O4-C3-C5: 110.7
C3-C5-C6: 126.2
C5-C6-C7: 123.2
C6-C7-O8: 126.3
C6-C7-C9: 114.9
O8-C7-C9: 118.8
C7-C9-F10: 112.0
C7-C9-F11: 109.7
C7-C9-F12: 110.1
F10-C9-F11: 108.6
F10-C9-F12: 108.6

CC(=O)[C@@H](C)CC(N)=O:

bond: length (Å)
C1-C2: 1.501
C2=O3: 1.213
C2-C4: 1.522
C4-C5: 1.528
C4-C6: 1.518
C6-C7: 1.516
C7-N8: 1.360
C7=O9: 1.217

angle: value (degrees)
C1-C2-O3: 122.6
C1-C2-C4: 116.8
O3-C2-C4: 120.6
C2-C4-C5: 108.6
C2-C4-C6: 109.7
C5-C4-C6: 111.2
C4-C6-C7: 111.1
C6-C7-N8: 115.2
C6-C7-O9: 122.5
N8-C7-O9: 122.3

CC(=O)O/C=C/[C@@H](O)CO:

bond: length (Å)
C1-C2: 1.496
C2=O3: 1.199
C2-O4: 1.365
O4-C5: 1.378
C5=C6: 1.329
C6-C7: 1.492
C7-O8: 1.430
C7-C9: 1.516
C9-O10: 1.410

angle: value (degrees)
C1-C2-O3: 126.4
C1-C2-O4: 110.1
O3-C2-O4: 123.5
C2-O4-C5: 116.9
O4-C5-C6: 119.9
C5-C6-C7: 121.5
C6-C7-O8: 111.2
C6-C7-C9: 112.0
O8-C7-C9: 104.7
C7-C9-O10: 111.4

C#CCNC(=O)Cc1ccc(C)cc1:

bond: length (Å)
C1#C2: 1.204
C2-C3: 1.460
C3-N4: 1.450
N4-C5: 1.351
C5=O6: 1.220
C5-C7: 1.524
C7-C8: 1.501
C8:C9: 1.396
C9:C10: 1.388
C10:C11: 1.396
C11-C12: 1.502
C11:C13: 1.393
C13:C14: 1.391
C14:C8: 1.393

angle: value (degrees)
C1-C2-C3: 178.8
C2-C3-N4: 110.1
C3-N4-C5: 119.8
N4-C5-O6: 122.0
N4-C5-C7: 116.6
O6-C5-C7: 121.4
C5-C7-C8: 116.2
C7-C8-C9: 120.7
C7-C8-C14: 121.1
C9-C8-C14: 118.2
C8-C9-C10: 120.9
C9-C10-C11: 121.0
C10-C11-C12: 120.7
C10-C11-C13: 118.1